Effects of one substituent (computed, isolated molecules, 298.15 K, from a machine-learned potential, ±0.02 eV)

Bond dissociation enthalpy

substituent	molecule	product	bond dissociation enthalpy (eV)
tert-butyl	CC(C)(C)C(CO)CO	CC(C)(C)C(C[O])CO + [H]	4.544
propynyl	CC#CC(CO)CO	CC#CC(C[O])CO + [H]	4.551
cyclopropyl	OCC(CO)C1CC1	[O]CC(CO)C1CC1 + [H]	4.554
hydroxy	OCC(O)CO (glycerol)	[O]CC(O)CO + [H]	4.559
4-cyanophenyl	N#Cc1ccc(C(CO)CO)cc1	N#Cc1ccc(C(C[O])CO)cc1 + [H]	4.572
4-methylphenyl	Cc1ccc(C(CO)CO)cc1	Cc1ccc(C(C[O])CO)cc1 + [H]	4.573
2-thienyl	OCC(CO)c1cccs1	[O]CC(CO)c1cccs1 + [H]	4.575
4-chlorophenyl	OCC(CO)c1ccc(Cl)cc1	[O]CC(CO)c1ccc(Cl)cc1 + [H]	4.579
H	OCCCO	[O]CCCO + [H]	4.583
4-pyridyl	OCC(CO)c1ccncc1	[O]CC(CO)c1ccncc1 + [H]	4.591
ethyl	CCC(CO)CO	CCC(C[O])CO + [H]	4.595
fluoro	OCC(F)CO	[O]CC(F)CO + [H]	4.599
silyl	OCC([SiH3])CO	[O]CC([SiH3])CO + [H]	4.599
dihydroxyboryl	OCC(CO)B(O)O	[O]CC(CO)B(O)O + [H]	4.608
mercapto	OCC(S)CO	[O]CC(S)CO + [H]	4.630
2-oxopropyl	CC(=O)CC(CO)CO	CC(=O)CC(C[O])CO + [H]	4.631
2-furyl	OCC(CO)c1ccco1	[O]CC(CO)c1ccco1 + [H]	4.636
nitro	O=[N+]([O-])C(CO)CO	[O]CC(CO)[N+](=O)[O-] + [H]	4.651
carboxymethyl	O=C(O)CC(CO)CO	[O]CC(CO)CC(=O)O + [H]	4.651
methylsulfonyl	CS(=O)(=O)C(CO)CO	CS(=O)(=O)C(C[O])CO + [H]	4.690

substituent	molecule	product	bond dissociation enthalpy (eV)
carbamoyl	NC(=O)C(N)C(=O)OC[N+](=O)[O-]	NC(=O)C(N)C(=O)O[CH][N+](=O)[O-] + [H]	4.296
trifluoromethyl	NC(C(=O)OC[N+](=O)[O-])C(F)(F)F	NC(C(=O)O[CH][N+](=O)[O-])C(F)(F)F + [H]	4.304
dimethylamino	CN(C)C(N)C(=O)OC[N+](=O)[O-]	CN(C)C(N)C(=O)O[CH][N+](=O)[O-] + [H]	4.315
methylthio	CSC(N)C(=O)OC[N+](=O)[O-]	CSC(N)C(=O)O[CH][N+](=O)[O-] + [H]	4.319
cyclopropyl	NC(C(=O)OC[N+](=O)[O-])C1CC1	NC(C(=O)O[CH][N+](=O)[O-])C1CC1 + [H]	4.324
phenyl	NC(C(=O)OC[N+](=O)[O-])c1ccccc1	NC(C(=O)O[CH][N+](=O)[O-])c1ccccc1 + [H]	4.325
aminomethyl	NCC(N)C(=O)OC[N+](=O)[O-]	NCC(N)C(=O)O[CH][N+](=O)[O-] + [H]	4.326
hydroxymethyl	NC(CO)C(=O)OC[N+](=O)[O-]	NC(CO)C(=O)O[CH][N+](=O)[O-] + [H]	4.328
amino	NC(N)C(=O)OC[N+](=O)[O-]	NC(N)C(=O)O[CH][N+](=O)[O-] + [H]	4.332
ethynyl	C#CC(N)C(=O)OC[N+](=O)[O-]	C#CC(N)C(=O)O[CH][N+](=O)[O-] + [H]	4.338
methoxy	COC(N)C(=O)OC[N+](=O)[O-]	COC(N)C(=O)O[CH][N+](=O)[O-] + [H]	4.341
benzyl	NC(Cc1ccccc1)C(=O)OC[N+](=O)[O-]	NC(Cc1ccccc1)C(=O)O[CH][N+](=O)[O-] + [H]	4.342
acetyl	CC(=O)C(N)C(=O)OC[N+](=O)[O-]	CC(=O)C(N)C(=O)O[CH][N+](=O)[O-] + [H]	4.349
cyano	N#CC(N)C(=O)OC[N+](=O)[O-]	N#CC(N)C(=O)O[CH][N+](=O)[O-] + [H]	4.365
methylsulfonyl	CS(=O)(=O)C(N)C(=O)OC[N+](=O)[O-]	CS(=O)(=O)C(N)C(=O)O[CH][N+](=O)[O-] + [H]	4.367
hydroxy	NC(O)C(=O)OC[N+](=O)[O-]	NC(O)C(=O)O[CH][N+](=O)[O-] + [H]	4.368
carboxy	NC(C(=O)O)C(=O)OC[N+](=O)[O-]	NC(C(=O)O)C(=O)O[CH][N+](=O)[O-] + [H]	4.375
chloro	NC(Cl)C(=O)OC[N+](=O)[O-]	NC(Cl)C(=O)O[CH][N+](=O)[O-] + [H]	4.376
bromo	NC(Br)C(=O)OC[N+](=O)[O-]	NC(Br)C(=O)O[CH][N+](=O)[O-] + [H]	4.378
nitro	NC(C(=O)OC[N+](=O)[O-])[N+](=O)[O-]	NC(C(=O)O[CH][N+](=O)[O-])[N+](=O)[O-] + [H]	4.399

Proton affinity

substituent	molecule	product	proton affinity (eV)
cyano	N#CN1CCN(Br)CC1	N#CN1CC[NH+](Br)CC1	8.847
nitro	O=[N+]([O-])N1CCN(Br)CC1	O=[N+]([O-])N1CC[NH+](Br)CC1	8.864
formyl	O=CN1CCN(Br)CC1	O=CN1CC[NH+](Br)CC1	9.054
trifluoromethyl	FC(F)(F)N1CCN(Br)CC1	FC(F)(F)N1CC[NH+](Br)CC1	9.062
carboxy	O=C(O)N1CCN(Br)CC1	O=C(O)N1CC[NH+](Br)CC1	9.101
chloro	ClN1CCN(Br)CC1	ClN1CC[NH+](Br)CC1	9.110
ethynyl	C#CN1CCN(Br)CC1	C#CN1CC[NH+](Br)CC1	9.139
mercapto	SN1CCN(Br)CC1	SN1CC[NH+](Br)CC1	9.198
methylsulfonyl	CS(=O)(=O)N1CCN(Br)CC1	CS(=O)(=O)N1CC[NH+](Br)CC1	9.264
hydroxy	ON1CCN(Br)CC1	ON1CC[NH+](Br)CC1	9.314
methoxy	CON1CCN(Br)CC1	CON1CC[NH+](Br)CC1	9.333
phenyl	BrN1CCN(c2ccccc2)CC1	Br[NH+]1CCN(c2ccccc2)CC1	9.340
dimethylamino	CN(C)N1CCN(Br)CC1	CN(C)N1CC[NH+](Br)CC1	9.390
acetamido	CC(=O)NN1CCN(Br)CC1	CC(=O)NN1CC[NH+](Br)CC1	9.398
ethyl	CCN1CCN(Br)CC1	CCN1CC[NH+](Br)CC1	9.403
benzyl	BrN1CCN(Cc2ccccc2)CC1	Br[NH+]1CCN(Cc2ccccc2)CC1	9.431
isopropyl	CC(C)N1CCN(Br)CC1	CC(C)N1CC[NH+](Br)CC1	9.464
hydroxymethyl	OCN1CCN(Br)CC1	OCN1CC[NH+](Br)CC1	9.481
tert-butyl	CC(C)(C)N1CCN(Br)CC1	CC(C)(C)N1CC[NH+](Br)CC1	9.486
aminomethyl	NCN1CCN(Br)CC1	NCN1CC[NH+](Br)CC1	9.632